**Calculated geometry and vibrations (gas phase, Å, at the energy minimum)**

CO[C@@H]1C[C@H]2CC[C@H](NC[C@H](N)c3cnn[nH]3)C[C@H]2C1, C14H25N5O

45
CO[C@@H]1C[C@H]2CC[C@H](NC[C@H](N)c3cnn[nH]3)C[C@H]2C1 C14H25N5O
H 1.867 4.210 0.477
N 0.971 6.400 -1.650
H 2.271 -1.190 1.273
C 0.522 -0.823 -1.199
H -0.669 -3.454 -0.698
H 1.461 -3.763 4.437
H 2.928 -4.550 3.811
H -2.099 -1.462 -1.678
C 0.200 4.420 -0.972
N -1.016 0.995 -1.951
H 1.562 -2.576 -0.547
C -1.931 -0.924 -0.739
C -0.735 0.001 -0.914
H -0.746 5.598 -2.441
H -2.518 2.778 -1.727
O 2.118 -3.193 2.558
H -2.541 4.115 -0.786
N 0.019 5.469 -1.800
H -0.602 0.556 0.020
H 0.589 -4.412 1.090
C 1.345 4.752 -0.290
C -0.141 2.158 -1.930
N -2.014 3.629 -1.500
H 1.336 -5.016 3.184
H -0.096 2.584 -2.933
C 1.942 -4.181 3.546
H 0.885 1.927 -1.622
H 0.393 -2.230 3.084
C -0.454 -2.780 0.136
H -0.743 2.815 0.019
C 0.893 -2.588 2.177
N 1.786 5.964 -0.731
H -2.823 -0.325 -0.551
C -0.703 3.232 -0.994
H -1.572 -1.370 1.329
H 1.397 -0.174 -1.277
H 0.387 -1.289 -2.181
H -0.865 -3.922 1.964
H -0.976 0.548 -2.858
C -1.691 -1.919 0.390
H -2.561 -2.566 0.522
C -0.019 -3.554 1.382
C 1.211 -1.432 1.221
C 0.777 -1.916 -0.167
H 0.653 -0.542 1.513

Harmonic vibrations (cm^-1): 15, 23, 27, 37, 61, 94, 106, 127, 149, 182, 200, 225, 236, 263, 273, 309, 314, 333, 365, 387, 409, 444, 463, 468, 485, 510, 531, 600, 652, 669, 698, 701, 743, 748, 783, 806, 814, 842, 847, 872, 896, 904, 920, 941, 948, 956, 991, 998, 1018, 1031, 1056, 1063, 1066, 1070, 1075, 1091, 1097, 1121, 1129, 1134, 1142, 1153, 1158, 1176, 1186, 1198, 1215, 1228, 1241, 1246, 1257, 1267, 1285, 1292, 1302, 1310, 1318, 1329, 1334, 1343, 1348, 1355, 1366, 1370, 1378, 1380, 1396, 1400, 1404, 1408, 1420, 1469, 1478, 1481, 1482, 1489, 1490, 1496, 1498, 1502, 1505, 1518, 1613, 1649, 2992, 2992, 2995, 3000, 3005, 3007, 3016, 3028, 3028, 3036, 3047, 3052, 3060, 3063, 3071, 3084, 3086, 3096, 3116, 3138, 3272, 3485, 3526, 3574, 3650
Zero-point energy: 10.887 eV
Entropy at 298.15 K (vibrations below 60 cm^-1 counted as 60): 591.1 J/(mol K)
Rotational constants (GHz): 0.663, 0.131, 0.115

CO[C@@H]1C[C@@H]2CC[C@@H]21, C7H12O

20
CO[C@@H]1C[C@@H]2CC[C@@H]21 C7H12O
H -1.418 1.229 0.875
H -0.564 -2.261 -0.858
H -2.765 -0.273 -0.529
C 2.012 -0.506 1.704
H 1.963 -1.361 1.023
H -2.118 -0.852 -2.075
H -0.624 2.587 0.057
H 1.504 1.406 0.043
C -0.683 1.504 0.119
C -1.853 -0.447 -1.100
C 0.652 0.778 0.330
H 1.099 -0.505 -1.491
C -0.883 0.737 -1.214
H 2.095 -0.868 2.725
C 0.310 -0.201 -0.808
O 0.840 0.275 1.625
H 2.898 0.087 1.458
H -0.885 1.338 -2.119
H -0.842 -1.387 0.655
C -0.734 -1.280 -0.423

Harmonic vibrations (cm^-1): 77, 112, 186, 243, 258, 353, 436, 562, 600, 720, 756, 782, 840, 901, 912, 956, 968, 1013, 1042, 1054, 1091, 1123, 1138, 1160, 1183, 1191, 1213, 1231, 1253, 1259, 1266, 1285, 1304, 1310, 1336, 1385, 1478, 1482, 1486, 1500, 1504, 1515, 2989, 2995, 3050, 3053, 3068, 3072, 3102, 3108, 3117, 3132, 3137, 3141
Zero-point energy: 4.862 eV
Entropy at 298.15 K (vibrations below 60 cm^-1 counted as 60): 360.9 J/(mol K)
Rotational constants (GHz): 4.065, 1.635, 1.385

CO[C@@H]1C[C@@H]2CCC[C@@H](CN)C[C@H](SC)[C@@H]21, C13H25NOS

41
CO[C@@H]1C[C@@H]2CCC[C@@H](CN)C[C@H](SC)[C@@H]21 C13H25NOS
H -1.638 -3.089 -1.447
C 0.999 1.459 0.185
H -2.961 -1.009 -3.954
N 2.191 2.756 2.732
C -3.282 -0.610 -2.987
C 0.012 -0.444 -1.231
H -0.279 -1.347 1.503
H 3.457 1.965 1.291
C -1.398 -2.100 -1.059
H 1.778 3.422 2.095
H -2.985 1.819 -0.762
H 0.698 2.438 0.566
H 3.469 -0.548 1.131
H -2.135 2.996 0.281
H 0.739 -2.479 -1.130
C 2.428 -0.572 0.797
O -2.200 -0.024 -2.298
H -2.122 -1.802 -0.302
S -1.591 0.708 0.838
H -4.025 0.166 -3.149
H 1.912 -1.943 2.369
H 1.715 1.638 -0.626
H -0.825 -1.354 -3.028
H 0.962 0.414 2.047
H -3.730 -1.419 -2.404
C 2.721 1.604 2.015
H 2.369 -2.716 0.863
C -0.260 0.824 -0.418
H -3.510 2.080 0.919
H 0.000 -3.040 1.207
C 1.804 -1.879 1.283
H 3.272 0.994 2.734
C -2.652 2.039 0.250
H 0.893 -0.224 -1.837
C -1.178 -0.958 -2.067
C 1.711 0.696 1.298
C 0.331 -2.038 0.920
H 2.470 -0.572 -0.293
H 1.455 2.465 3.363
C 0.046 -1.856 -0.558
H -0.661 1.537 -1.140

Harmonic vibrations (cm^-1): 50, 61, 73, 96, 113, 122, 128, 162, 175, 189, 206, 209, 228, 249, 259, 267, 316, 325, 336, 394, 418, 443, 460, 485, 520, 552, 600, 690, 720, 744, 761, 792, 810, 832, 866, 874, 892, 945, 963, 975, 977, 991, 998, 1017, 1040, 1045, 1063, 1087, 1102, 1115, 1122, 1134, 1143, 1146, 1165, 1178, 1187, 1201, 1226, 1235, 1248, 1261, 1266, 1282, 1284, 1304, 1313, 1322, 1331, 1342, 1348, 1365, 1370, 1380, 1387, 1392, 1394, 1406, 1410, 1420, 1474, 1476, 1478, 1488, 1491, 1495, 1495, 1499, 1504, 1508, 1516, 1665, 2982, 2994, 2996, 3010, 3014, 3022, 3022, 3029, 3032, 3040, 3044, 3052, 3054, 3056, 3059, 3064, 3069, 3074, 3086, 3129, 3130, 3136, 3146, 3505, 3593
Zero-point energy: 10.088 eV
Entropy at 298.15 K (vibrations below 60 cm^-1 counted as 60): 557.0 J/(mol K)
Rotational constants (GHz): 0.719, 0.344, 0.273

CO[C@@H]1C[C@@H]2CCC[C@@H](CN)C[C@H](SC)[C@H]21, C13H25NOS

41
CO[C@@H]1C[C@@H]2CCC[C@@H](CN)C[C@H](SC)[C@H]21 C13H25NOS
H 2.088 3.565 0.124
S -1.604 -0.466 1.746
H -0.106 2.171 -2.292
H -1.346 1.934 3.126
C -1.293 -2.052 2.542
H 1.225 2.154 2.006
H 2.027 1.123 -0.389
H 1.460 -0.953 -0.340
H -1.416 -1.890 -0.638
C 0.006 1.265 0.420
C 0.562 0.169 -2.662
C 1.098 1.653 -0.616
H 0.004 2.857 3.827
H -1.250 -0.979 -2.928
C 0.478 2.478 1.269
H -0.946 -4.322 -0.712
H 0.504 -4.838 -1.218
C 1.131 3.060 0.017
H 1.135 -2.760 -2.025
C 0.789 1.571 -2.097
C -0.691 -0.530 -2.104
C 0.032 -0.140 1.021
C 0.490 -1.248 0.071
H 0.683 -2.150 0.653
H 1.607 2.050 -2.644
H 1.451 -0.445 -2.495
C 0.087 -2.900 -1.747
H -2.185 -2.297 3.115
O -0.458 3.329 1.864
H -1.108 -2.837 1.812
H -0.977 1.510 0.008
C -0.858 2.909 3.154
H 0.421 3.721 -0.480
H -0.471 -3.065 -2.676
H -1.555 3.654 3.527
H 0.744 -0.126 1.854
C -0.443 -1.636 -1.071
N 0.018 -4.041 -0.831
H -1.356 0.219 -1.673
H 0.466 0.261 -3.745
H -0.446 -1.978 3.223

Harmonic vibrations (cm^-1): 27, 57, 65, 90, 115, 126, 132, 156, 171, 178, 197, 212, 234, 243, 279, 283, 294, 308, 357, 370, 410, 421, 450, 492, 506, 562, 611, 629, 726, 750, 776, 806, 838, 855, 858, 885, 904, 943, 969, 974, 983, 991, 1009, 1020, 1031, 1040, 1075, 1086, 1096, 1104, 1130, 1136, 1141, 1153, 1168, 1183, 1189, 1196, 1209, 1232, 1243, 1247, 1262, 1269, 1274, 1288, 1305, 1313, 1327, 1340, 1355, 1356, 1364, 1372, 1382, 1391, 1396, 1417, 1419, 1427, 1474, 1482, 1487, 1491, 1497, 1497, 1503, 1506, 1514, 1516, 1524, 1658, 2978, 2985, 2998, 3000, 3006, 3010, 3024, 3030, 3033, 3037, 3038, 3048, 3055, 3057, 3063, 3072, 3076, 3082, 3090, 3123, 3128, 3139, 3141, 3501, 3588
Zero-point energy: 10.082 eV
Entropy at 298.15 K (vibrations below 60 cm^-1 counted as 60): 560.2 J/(mol K)
Rotational constants (GHz): 0.618, 0.368, 0.252

CO[C@@H]1C[C@@H]2CCC[C@H](CN)C[C@H](SC)[C@@H]21, C13H25NOS

41
CO[C@@H]1C[C@@H]2CCC[C@H](CN)C[C@H](SC)[C@@H]21 C13H25NOS
N 3.309 -1.121 -2.426
H -2.642 -4.271 0.361
H 3.562 -0.999 -3.397
C -3.262 2.113 -0.517
H 1.645 0.238 -2.436
C 1.428 -1.165 -0.825
C -1.751 -3.648 0.377
H 3.257 -0.802 0.214
C -0.839 0.148 1.479
H -4.197 1.724 -0.106
H 1.644 -2.229 -0.680
C 2.270 1.095 0.169
H -1.251 -3.728 -0.586
C -0.659 -1.136 0.671
H 2.932 1.451 0.963
H -1.004 -0.159 2.515
H 1.324 -1.411 -2.945
H -3.090 3.115 -0.113
H -1.356 2.433 2.808
H 2.731 1.409 -0.771
H 3.885 -0.476 -1.901
C 1.893 -0.812 -2.232
H -2.952 0.904 1.652
C 2.231 -0.428 0.251
C -1.995 1.116 1.166
C 0.133 1.379 1.551
C 0.924 1.800 0.319
H -1.087 -3.997 1.166
S -2.289 -1.960 0.694
H -3.343 2.174 -1.598
H 1.117 2.873 0.416
H -0.425 -0.056 -1.175
H 0.312 1.686 -0.573
O -2.190 1.245 -0.225
C -1.133 2.253 1.758
H -0.535 -1.777 -1.374
C -0.096 -0.999 -0.746
H 0.807 1.344 2.409
H 1.858 -0.719 1.236
H -0.007 -1.805 1.241
H -1.156 3.195 1.212

Harmonic vibrations (cm^-1): 49, 64, 73, 84, 102, 128, 142, 150, 177, 184, 201, 213, 246, 255, 276, 295, 308, 312, 333, 346, 409, 425, 447, 480, 515, 580, 681, 718, 742, 751, 782, 800, 814, 842, 849, 891, 898, 916, 951, 957, 976, 985, 994, 1005, 1030, 1043, 1052, 1068, 1096, 1109, 1123, 1135, 1146, 1157, 1174, 1186, 1195, 1200, 1212, 1228, 1238, 1249, 1252, 1271, 1288, 1297, 1299, 1316, 1336, 1345, 1355, 1358, 1372, 1388, 1392, 1396, 1404, 1410, 1414, 1436, 1473, 1474, 1481, 1487, 1490, 1495, 1500, 1507, 1515, 1517, 1529, 1661, 2972, 2998, 3007, 3013, 3014, 3018, 3026, 3035, 3035, 3036, 3044, 3047, 3052, 3055, 3062, 3066, 3069, 3105, 3118, 3120, 3131, 3139, 3140, 3505, 3587
Zero-point energy: 10.095 eV
Entropy at 298.15 K (vibrations below 60 cm^-1 counted as 60): 557.8 J/(mol K)
Rotational constants (GHz): 0.545, 0.388, 0.285

CO[C@@H]1C[C@H]2CCC[C@H](CN)C[C@@H](SC)[C@@H]21, C13H25NOS

41
CO[C@@H]1C[C@H]2CCC[C@H](CN)C[C@@H](SC)[C@@H]21 C13H25NOS
H -1.174 -0.689 -1.210
H 2.000 -3.404 2.634
H 2.804 1.516 -2.433
H 3.482 0.059 -1.662
H -1.534 4.534 -1.967
H 0.739 1.601 -0.990
C -1.707 0.510 0.507
H -0.271 -0.653 2.619
H -0.412 -2.183 0.050
H -3.020 3.677 -1.511
H 0.900 0.660 1.248
C 1.348 0.120 0.407
N 2.796 -2.875 2.304
H -2.167 1.109 -2.511
H 3.319 -0.960 1.727
H 1.921 -1.867 -0.106
H -3.588 0.350 -0.607
H 0.328 -3.075 1.333
C -0.825 -1.377 2.014
C 2.847 0.428 -2.465
H 1.965 -1.052 2.827
H 3.153 -3.364 1.494
C -2.064 3.589 -2.034
C -0.916 0.295 -0.810
H 3.270 0.119 -3.417
H -1.199 -2.124 2.716
O -1.240 2.605 -1.449
C -1.837 1.330 -1.492
H -1.236 1.300 1.096
C 0.586 0.529 -0.855
C 1.453 -1.364 0.747
H -2.259 3.356 -3.085
H -2.570 -1.421 0.768
S 1.189 -0.267 -2.373
H 2.364 0.516 0.322
H -2.723 -0.368 2.161
H -3.358 1.994 0.034
C 2.405 -1.518 1.942
C -2.031 -0.687 1.377
C -2.850 1.109 -0.346
C 0.111 -2.059 0.998

Harmonic vibrations (cm^-1): 28, 45, 73, 84, 111, 117, 136, 158, 167, 177, 198, 209, 221, 256, 261, 282, 299, 324, 333, 376, 385, 453, 462, 486, 522, 555, 597, 716, 735, 758, 764, 795, 838, 844, 869, 874, 897, 914, 948, 956, 973, 979, 986, 1014, 1034, 1048, 1064, 1070, 1090, 1115, 1124, 1143, 1151, 1154, 1170, 1185, 1187, 1204, 1209, 1226, 1244, 1254, 1267, 1275, 1279, 1292, 1294, 1312, 1323, 1353, 1356, 1360, 1371, 1385, 1390, 1395, 1396, 1407, 1416, 1419, 1473, 1475, 1482, 1484, 1490, 1494, 1498, 1500, 1506, 1513, 1517, 1664, 3000, 3003, 3009, 3018, 3024, 3026, 3031, 3038, 3039, 3042, 3047, 3052, 3055, 3059, 3061, 3063, 3070, 3074, 3084, 3119, 3124, 3139, 3142, 3502, 3590
Zero-point energy: 10.083 eV
Entropy at 298.15 K (vibrations below 60 cm^-1 counted as 60): 561.1 J/(mol K)
Rotational constants (GHz): 0.629, 0.343, 0.248